Effects of one substituent, computed (isolated molecules, 298.15 K, ±2 kJ/mol)

Bond dissociation enthalpy

substituent    molecule                               product                    bond dissociation enthalpy (kJ/mol)
aminomethyl    3-aminomethylpyridine, NCc1cccnc1      NCc1[c]ccnc1 + [H]         469
phenyl         3-phenylpyridine, c1ccc(-c2cccnc2)cc1  [c]1ccncc1-c1ccccc1 + [H]  469
amino          3-aminopyridine, Nc1cccnc1             Nc1[c]ccnc1 + [H]          471
hydroxymethyl  3-hydroxymethylpyridine, OCc1cccnc1    OCc1[c]ccnc1 + [H]         471
hydroxy        3-hydroxypyridine, Oc1cccnc1           Oc1[c]ccnc1 + [H]          473

substituent    molecule                   product                         bond dissociation enthalpy (kJ/mol)
ethynyl        C#CCC(C)OC(=O)Cc1cccs1     C#CCC(C)[O] + O=[C]Cc1cccs1     423
fluoro         CC(CF)OC(=O)Cc1cccs1       CC([O])CF + O=[C]Cc1cccs1       424
hydroxymethyl  CC(CCO)OC(=O)Cc1cccs1      CC([O])CCO + O=[C]Cc1cccs1      430
H              CC(C)OC(=O)Cc1cccs1        CC(C)[O] + O=[C]Cc1cccs1        425
silyl          CC(C[SiH3])OC(=O)Cc1cccs1  CC([O])C[SiH3] + O=[C]Cc1cccs1  427

Deprotonation enthalpy

substituent     molecule                product                     deprotonation enthalpy (kJ/mol)
formyl          CC(=O)CCCCC=O           CC(=O)CCC[CH-]C=O           1502
carboxy         CC(=O)CCCCC(=O)O        CC(=O)CCC[CH-]C(=O)O        1514
nitro           CC(=O)CCCC[N+](=O)[O-]  CC(=O)CCC[CH-][N+](=O)[O-]  1458
cyano           CC(=O)CCCCC#N           CC(=O)CCC[CH-]C#N           1542
methylsulfonyl  CC(=O)CCCCS(C)(=O)=O    CC(=O)CCC[CH-]S(C)(=O)=O    1526